Computed reaction enthalpies from bond strengths (gas phase, 298.15 K, bond dissociation enthalpies in kcal/mol, ±0.5 kcal/mol)

NCNC(=O)NCC=O + Br -> NCBr + NC(=O)NCC=O
Broken: C-N in NCNC(=O)NCC=O 86.5, Br-H in Br 87.2
Formed: C-Br in NCBr 68.1, N-H in NC(=O)NCC=O 108.4
ΔH = 173.7 - 176.5 = -2.8 kcal/mol